A distorted molecule, calculated positions (Å) and forces (meV/Å, ±9). Atoms in the order of the SMILES, hydrogens last

CC#C/C(O)=C/C(=O)CC#N

Energy above the relaxed shape: 3238 meV

{"atoms": ["C", "C", "C", "C", "O", "C", "C", "O", "C", "C", "N", "H", "H", "H", "H", "H", "H", "H"],
 "positions": [[-3.8, 1.405, 0.721], [-2.829, 0.744, 0.25], [-1.783, 0.215, -0.068], [-0.649, -0.446, -0.718], [-0.731, -1.188, -1.813], [0.66, -0.38, -0.1], [1.858, -0.917, -0.69], [1.806, -1.668, -1.516], [3.163, -0.67, -0.061], [3.064, 0.242, 1.066], [3.336, 0.765, 2.152], [-4.001, 2.497, 0.46], [-4.662, 0.785, 0.571], [-3.677, 1.431, 1.815], [0.083, -1.586, -1.943], [0.792, 0.461, 0.692], [3.818, -0.417, -0.904], [3.494, -1.766, 0.179]],
 "forces": [[-7778.0, 5662.0, 4755.0], [9165.0, -4320.0, -4134.0], [773.0, -1092.0, -1841.0], [3478.0, 112.0, 2434.0], [-4603.0, 1529.0, 416.0], [-2861.0, 3695.0, 1137.0], [-1561.0, 5818.0, 7649.0], [-357.0, -7908.0, -9577.0], [941.0, -1595.0, -10.0], [3321.0, 2216.0, 6246.0], [-1906.0, -2444.0, -5877.0], [416.0, -1553.0, -260.0], [-1261.0, 256.0, -82.0], [-239.0, 134.0, -9.0], [3134.0, -1379.0, -557.0], [-516.0, -1893.0, -1242.0], [178.0, 624.0, 596.0], [-322.0, 2140.0, 355.0]]}

Bond to hydrogen, length, relaxed length, force on H away from its neighbour:
C1–H12 1.141 1.089 -1501
C1–H13 1.072 1.088 877
C1–H14 1.101 1.088 -32
O5–H15 0.915 0.993 3466
C6–H16 1.163 1.077 -2274
C9–H17 1.097 1.088 -208
C9–H18 1.170 1.089 -2023